Computed geometry (isolated molecules, Å, at the energy minimum):

**CO[C@@]1(Cl)C[C@@H]1Nc1cccc(N[C@@H](c2nnns2)[N+](=O)[O-])c1, C12H13ClN6O3S**

36
CO[C@@]1(Cl)C[C@@H]1Nc1cccc(N[C@@H](c2nnns2)[N+](=O)[O-])c1 C12H13ClN6O3S
C -0.3907 4.7948 -3.5819
C 0.5859 1.2860 1.1120
H 0.1416 5.0674 -4.4864
C 0.3952 0.0777 0.4479
C -0.2967 -3.4807 1.0551
C 0.0380 3.7387 -1.5514
H 1.5079 2.1586 -1.5997
H -1.5068 2.3066 -0.8657
C -0.7019 2.4418 -1.5722
H -0.8109 1.9604 -2.5335
H -0.8415 5.6811 -3.1366
C 0.4794 1.3243 2.5112
S -1.1813 -6.1117 0.4316
N -0.7509 -5.5161 -1.9053
C 0.1970 0.1666 3.2078
O 2.0547 -3.5877 1.5041
N 0.9026 2.4438 0.4223
Cl -0.5267 4.9953 -0.4289
H -0.1796 -1.9416 3.1352
H 0.4600 0.0306 -0.6306
H -1.1695 4.0666 -3.8133
N -0.4255 -4.3959 -1.2167
O 0.7344 -4.8281 2.7109
N -1.1656 -6.4977 -1.2002
H 0.6289 2.2593 3.0340
H 0.1246 0.1998 4.2857
H 0.2952 -2.3046 -0.4927
H -1.0380 -3.4392 1.8503
N -0.0986 -2.2609 0.4331
C 0.1115 -1.0856 1.1667
C -0.6097 -4.5611 0.0678
C 0.0145 -1.0521 2.5536
O 0.5777 4.2316 -2.7032
N 0.9713 -4.0096 1.8357
C 0.7074 2.5407 -0.9778
H 0.7661 3.3012 0.9315

Rotational constants (GHz): 0.442, 0.086, 0.075

**CO[C@@]1(Cl)C[C@@H]1Nc1cccc(N[C@H](c2nnns2)[N+](=O)[O-])c1, C12H13ClN6O3S**

36
CO[C@@]1(Cl)C[C@@H]1Nc1cccc(N[C@H](c2nnns2)[N+](=O)[O-])c1 C12H13ClN6O3S
C 2.6388 -3.3251 -2.9461
N 4.5567 -4.5268 -3.6842
O -1.6894 3.5519 4.0860
C -1.0158 -1.5236 -1.4276
N 0.8218 -2.0851 -3.9978
H -2.7500 0.6623 0.5148
H -3.0932 -1.1639 -1.0946
H 2.2895 -1.2977 -1.5421
C -0.5979 0.5650 0.3966
H 0.5535 -3.4661 -2.4557
H -1.1202 4.8683 2.5852
N 4.8234 -3.5546 -2.8996
C -1.0884 2.4638 3.5264
C -2.0871 -0.8663 -0.8347
O 0.3482 -2.8862 -4.7892
N 3.7546 -2.8480 -2.4583
H -2.9953 1.3957 3.4821
C 1.3127 -2.7069 -2.6310
N 1.4094 -1.7825 -1.6058
H 0.5679 1.6683 1.6473
S 2.9076 -4.6504 -3.9637
N -0.3582 1.6275 1.2540
C -1.9477 1.2905 3.2428
H -0.0954 4.8799 4.0420
C 0.4840 -0.0992 -0.1822
C 0.2809 -1.1365 -1.0852
H -1.2058 -2.3086 -2.1450
H 1.4944 0.1996 0.0707
H -2.0822 2.8124 1.6263
H -1.7348 5.5694 4.1033
C -1.3808 2.1320 2.0951
H -1.5110 0.3121 3.3725
C -1.1166 4.7891 3.6734
C -1.8997 0.1663 0.0716
Cl 0.5652 2.1680 4.1115
O 0.9606 -0.8947 -4.1589

Rotational constants (GHz): 0.557, 0.076, 0.070

**CNc1ccc(C)c(COCCCc2ccnnc2)c1, C16H21N3O**

41
CNc1ccc(C)c(COCCCc2ccnnc2)c1 C16H21N3O
C -2.7462 1.9951 -2.5826
C -1.6903 -3.3823 0.4691
C 1.0394 -1.1560 1.7118
H 0.2117 -0.1002 -0.7977
H 0.0415 -0.8129 1.4203
C 1.0592 -2.6579 1.9130
H 0.8446 -4.5217 0.8648
C 2.3228 0.5570 0.7140
N -2.7509 -2.2812 -1.3860
H 3.2103 0.6408 0.0845
H 1.2972 -0.6557 2.6520
H 2.0174 -2.9501 2.3439
H -1.5140 3.8017 -1.2068
C 0.8415 -3.4574 0.6236
H -3.3721 2.6083 -1.9324
H 0.2844 -2.9106 2.6407
C 1.2371 1.4743 0.1980
H -3.3977 1.3317 -3.1441
C 0.2817 3.6504 -0.0483
C -0.8054 1.7665 -1.0977
H 1.6715 -3.2710 -0.0563
C -2.8096 -2.9552 -0.2403
C 2.3877 3.4461 1.3148
C 1.2862 2.8494 0.4823
H 2.2687 4.5259 1.3808
H -1.6810 0.2498 -2.1332
H 2.3891 3.0509 2.3326
O 1.9873 -0.8187 0.7158
H 0.3018 4.7147 0.1516
H 3.3736 3.2464 0.8908
C -0.4455 -3.1075 -0.0625
H -3.8100 -3.1460 0.1230
H 2.6111 0.8580 1.7273
C -0.7534 3.1366 -0.8253
H 0.4743 -2.1769 -1.7759
N -1.5549 -2.0169 -1.9107
H -2.2334 2.6608 -3.2853
C -0.4569 -2.4283 -1.2835
H -1.8056 -3.9080 1.4079
N -1.8326 1.1922 -1.8112
C 0.2193 0.9577 -0.5830

Rotational constants (GHz): 0.441, 0.276, 0.182

**CO[C@@]1(Oc2nnn[nH]2)C[C@@H]1S(N)(=O)=O, C5H9N5O4S**

24
CO[C@@]1(Oc2nnn[nH]2)C[C@@H]1S(N)(=O)=O C5H9N5O4S
N 2.6529 -0.2096 -0.7028
H -2.6105 2.5586 0.5546
C -0.1008 -0.2006 0.7980
H -0.6841 -2.3199 0.6992
O 0.6053 0.7614 0.0255
N 1.1974 0.3313 -2.2062
C -0.6403 -1.4099 0.1214
O 0.2719 -0.2315 2.1019
N -2.0444 2.2742 -0.2315
H -0.4931 -1.5180 -0.9434
H 1.6831 -0.8650 3.3986
C -1.5690 -0.2794 0.5555
O -1.5884 0.5356 -1.8986
O -3.7164 0.5217 -0.6152
S -2.3130 0.7339 -0.6808
N 3.1242 -0.4829 -1.9520
N 2.2610 -0.1623 -2.8583
C 1.5481 -0.8443 2.3232
H -2.2068 -0.4264 1.4144
H 0.3283 0.5835 -2.6549
H -1.0615 2.4903 -0.1284
H 1.5544 -1.8597 1.9252
H 2.3407 -0.2703 1.8499
C 1.4611 0.2891 -0.8954

Rotational constants (GHz): 0.865, 0.464, 0.346

**C#C[C@@H](N)C(=O)NCC=O, C6H8N2O2**

18
C#C[C@@H](N)C(=O)NCC=O C6H8N2O2
H 0.4781 1.8562 -1.3524
C -1.0679 0.5667 -1.0370
C 1.0018 -1.4293 1.4114
O -1.5671 -0.4931 1.0702
H -0.0961 1.1931 -2.7149
O 3.1110 -1.4762 0.2895
C -1.9930 1.6596 -0.7217
H 1.1990 -0.3959 -0.4311
H -3.3440 3.4263 -0.2887
C -2.7046 2.6058 -0.4996
C -0.7228 -0.2196 0.2383
H -1.5892 -0.1555 -1.6692
N 0.5632 -0.6096 0.3228
C 2.4398 -1.8167 1.2325
N 0.1347 0.9916 -1.7522
H 2.8591 -2.4465 2.0335
H 0.4014 -2.3407 1.4965
H 0.8966 -0.9162 2.3722

Rotational constants (GHz): 2.963, 0.688, 0.585

**O=C(CCC(=O)[N+](=O)[O-])Oc1ccccc1, C10H9NO5**

25
O=C(CCC(=O)[N+](=O)[O-])Oc1ccccc1 C10H9NO5
C 2.3000 -2.0151 -2.7009
C 3.3428 -2.0506 -1.7828
C 1.2184 -1.1638 -2.4981
H 4.1804 -2.7140 -1.9416
H -1.2679 2.3570 -0.1343
C 3.3091 -1.2294 -0.6597
O -0.7870 1.8955 2.4737
N -2.6221 0.9949 3.6248
C -0.6991 0.3165 -0.1884
C 1.2059 -0.3581 -1.3740
H 4.1189 -1.2545 0.0550
O -1.9923 0.9888 4.6584
O -0.6175 -0.6061 0.5739
C -1.8604 1.4220 2.3370
H -2.3511 1.3268 -1.0484
O -3.8051 0.7183 3.4805
C 2.2363 -0.3724 -0.4485
H -3.0829 0.2077 1.1183
H 2.3241 -2.6485 -3.5757
H -3.4756 1.9083 1.0846
C -1.7600 1.3856 -0.1351
H 0.3968 -1.1168 -3.1977
C -2.6445 1.2022 1.0822
H 2.1910 0.2688 0.4195
O 0.1418 0.5370 -1.2226

Rotational constants (GHz): 1.434, 0.225, 0.209